**Proton affinities of NC(=O)CNCC(=O)O (computed, isolated molecules, 298.15 K, machine-learned potential, ±0.5 kcal/mol)**

| ion formed | atom | proton affinity (kcal/mol) |
| --- | --- | --- |
| NC(=O)C[NH2+]CC(=O)O | N | 222.4 |
| NC(=[OH+])CNCC(=O)O | O | 221.2 |